**Conformers (calculated, gas phase, atoms numbered as in the SMILES, hydrogens last, machine-learned potential, ±0.1 kcal/mol)**

CC(=O)[C@@]1(CCO)COCC[C@@H]2NCC[C@H]21:

| conformer | shape | ΔE (kcal/mol) |
| --- | --- | --- |
| 1 | C1-C2-C4-C5 17°; C2-C4-C5-C6 175°; C4-C5-C6-O7 -73°; C5-C6-O7-H24 78°; hydrogen bond O7-H···O9 1.88 Å | 0.00 |
| 2 | C1-C2-C4-C5 -40°; C2-C4-C5-C6 -73°; C4-C5-C6-O7 63°; C5-C6-O7-H24 -173° | 0.79 |
| 3 | C1-C2-C4-C5 20°; C2-C4-C5-C6 174°; C4-C5-C6-O7 -73°; C5-C6-O7-H24 79°; hydrogen bond O7-H···O9 1.88 Å | 0.81 |
| 4 | C1-C2-C4-C5 24°; C2-C4-C5-C6 79°; C4-C5-C6-O7 -55°; C5-C6-O7-H24 175° | 2.76 |

CC(=O)[C@@]1(CCc2ccccc2CCO)CCC[C@@H]1NN:

| conformer | shape | ΔE (kcal/mol) |
| --- | --- | --- |
| 1 | C1-C2-C4-C5 -70°; C2-C4-C5-C6 -41°; C4-C5-C6-C7 -170°; C5-C6-C7-C8 -95°; C11-C12-C13-C14 -95° | 0.00 |
| 2 | C1-C2-C4-C5 -70°; C2-C4-C5-C6 -58°; C4-C5-C6-C7 -177°; C5-C6-C7-C8 -83°; C11-C12-C13-C14 83° | 5.71 |
| 3 | C1-C2-C4-C5 -124°; C2-C4-C5-C6 86°; C4-C5-C6-C7 -56°; C5-C6-C7-C8 -48°; C11-C12-C13-C14 -100°; hydrogen bond N20-H···O3 2.21 Å | 6.16 |
| 4 | C1-C2-C4-C5 103°; C2-C4-C5-C6 -64°; C4-C5-C6-C7 177°; C5-C6-C7-C8 94°; C11-C12-C13-C14 84° | 6.39 |
| 5 | C1-C2-C4-C5 55°; C2-C4-C5-C6 62°; C4-C5-C6-C7 -178°; C5-C6-C7-C8 -6°; C11-C12-C13-C14 -3° | 8.00 |

CC(=O)[C@@]1(CN)CCN[C@@H](C)CC1:

| conformer | shape | ΔE (kcal/mol) |
| --- | --- | --- |
| 1 | C1-C2-C4-C5 -50°; C2-C4-C5-N6 -57°; C4-C5-N6-H19 -65° | 0.00 |
| 2 | C1-C2-C4-C5 71°; C2-C4-C5-N6 61°; C4-C5-N6-H19 -56° | 0.31 |
| 3 | C1-C2-C4-C5 176°; C2-C4-C5-N6 64°; C4-C5-N6-H19 -77°; hydrogen bond N6-H···O3 2.23 Å | 0.47 |
| 4 | C1-C2-C4-C5 37°; C2-C4-C5-N6 55°; C4-C5-N6-H19 71° | 0.73 |
| 5 | C1-C2-C4-C5 -58°; C2-C4-C5-N6 -63°; C4-C5-N6-H19 -61° | 1.38 |

CC(=O)[C@@]1(CN)CCN[C@H](C)CC1:

| conformer | shape | ΔE (kcal/mol) |
| --- | --- | --- |
| 1 | C1-C2-C4-C5 46°; C2-C4-C5-N6 58°; C4-C5-N6-H19 -178° | 0.00 |
| 2 | C1-C2-C4-C5 71°; C2-C4-C5-N6 62°; C4-C5-N6-H19 -56° | 0.33 |
| 3 | C1-C2-C4-C5 50°; C2-C4-C5-N6 54°; C4-C5-N6-H19 -176° | 1.02 |
| 4 | C1-C2-C4-C5 -86°; C2-C4-C5-N6 -60°; C4-C5-N6-H19 -67° | 1.26 |
| 5 | C1-C2-C4-C5 41°; C2-C4-C5-N6 55°; C4-C5-N6-H19 67° | 1.68 |

CC(=O)[C@@]1(CNC2CCCC2)C[C@@H](/C=N/O)[C@H]([N+](=O)[O-])[C@H]1Cl:

| conformer | shape | ΔE (kcal/mol) |
| --- | --- | --- |
| 1 | C1-C2-C4-C5 27°; C2-C4-C5-N6 61°; C4-C5-N6-C7 179°; C5-N6-C7-C8 -173°; C12-C13-C14-N15 -122° | 0.00 |
| 2 | C1-C2-C4-C5 26°; C2-C4-C5-N6 62°; C4-C5-N6-C7 -170°; C5-N6-C7-C8 -60°; C12-C13-C14-N15 -123° | 0.21 |
| 3 | C1-C2-C4-C5 22°; C2-C4-C5-N6 180°; C4-C5-N6-C7 148°; C5-N6-C7-C8 169°; C12-C13-C14-N15 -121° | 1.12 |
| 4 | C1-C2-C4-C5 29°; C2-C4-C5-N6 61°; C4-C5-N6-C7 179°; C5-N6-C7-C8 -170°; C12-C13-C14-N15 133° | 1.18 |
| 5 | C1-C2-C4-C5 -41°; C2-C4-C5-N6 -52°; C4-C5-N6-C7 -177°; C5-N6-C7-C8 173°; C12-C13-C14-N15 -9° | 1.57 |

CC(=O)[C@@]1(CNC2CCCC2)C[C@@H](/C=N\O)[C@@H]([N+](=O)[O-])[C@H]1Cl:

| conformer | shape | ΔE (kcal/mol) |
| --- | --- | --- |
| 1 | C1-C2-C4-C5 -166°; C2-C4-C5-N6 -72°; C4-C5-N6-C7 -165°; C5-N6-C7-C8 -169°; C12-C13-C14-N15 -167°; hydrogen bond N6-H···O3 2.24 Å | 0.00 |
| 2 | C1-C2-C4-C5 -165°; C2-C4-C5-N6 -72°; C4-C5-N6-C7 -171°; C5-N6-C7-C8 -180°; C12-C13-C14-N15 -167°; hydrogen bond N6-H···O3 2.23 Å | 0.84 |
| 3 | C1-C2-C4-C5 -166°; C2-C4-C5-N6 -71°; C4-C5-N6-C7 -163°; C5-N6-C7-C8 76°; C12-C13-C14-N15 -167°; hydrogen bond N6-H···O3 2.23 Å | 2.20 |
| 4 | C1-C2-C4-C5 -162°; C2-C4-C5-N6 179°; C4-C5-N6-C7 162°; C5-N6-C7-C8 177°; C12-C13-C14-N15 -168° | 2.52 |
| 5 | C1-C2-C4-C5 62°; C2-C4-C5-N6 44°; C4-C5-N6-C7 -178°; C5-N6-C7-C8 -63°; C12-C13-C14-N15 -163° | 3.38 |